**Computed reaction enthalpies from bond strengths (isolated molecules, 298.15 K, bond dissociation enthalpies in kJ/mol, machine-learned potential, ±2 kJ/mol)**

C[Si](C)(C)N1CNCC(OC(F)(F)F)(OC(F)(F)F)C1 + ClCl (chlorine) -> Cl (hydrogen chloride) + C[Si](C)(C)N1CNC(Cl)C(OC(F)(F)F)(OC(F)(F)F)C1: ΔH -110.8 kJ/mol
  broken: H-C in C[Si](C)(C)N1CNCC(OC(F)(F)F)(OC(F)(F)F)C1 378.0, Cl-Cl in ClCl (chlorine) 242.0
  formed: H-Cl in Cl (hydrogen chloride) 431.1, C-Cl in C[Si](C)(C)N1CNC(Cl)C(OC(F)(F)F)(OC(F)(F)F)C1 299.7

C#CCCC(O)(OC)C1CO1 + O (water) -> COO (methyl hydroperoxide) + C#CCCC(O)C1CO1: ΔH 288.4 kJ/mol
  broken: O-C in C#CCCC(O)(OC)C1CO1 363.3, O-H in O (water) 496.4
  formed: O-O in COO (methyl hydroperoxide) 184.3, C-H in C#CCCC(O)C1CO1 387.0

C=CC1CC(C(=O)OC)C(=O)O1 + Br (hydrogen bromide) -> C=CBr + COC(=O)C1CCOC1=O: ΔH 40.5 kJ/mol
  broken: C-C in C=CC1CC(C(=O)OC)C(=O)O1 417.8, Br-H in Br (hydrogen bromide) 364.7
  formed: C-Br in C=CBr 333.9, C-H in COC(=O)C1CCOC1=O 408.1